**Computed enthalpies of isomers (isolated molecules, 298.15 K)**

C13H20N2 (±0.011 eV)

isomer	relative enthalpy (eV)
C#C[C@H]1[C@H]2CCC[C@@]12NCN1CCCC1	0.068
C#C[C@H]1[C@@H]2CCC[C@]12NCN1CCCC1	0.000

C7H7NO2S (±0.009 eV)

isomer	relative enthalpy (eV)
C#C/C=C/S[C@H](C=C)[N+](=O)[O-]	0.047
C#C/C=C\S[C@H](C=C)[N+](=O)[O-]	0.000

C5H7N3O3 (±0.009 eV)

isomer	relative enthalpy (eV)
CC(=O)N/C=C\C=N/[N+](=O)[O-]	0.358
CC(=O)N/C=C/C=N\[N+](=O)[O-]	0.231
CC(=O)N/C=C/C=N/[N+](=O)[O-]	0.181
CC(=O)N/C=C\C=N\[N+](=O)[O-]	0.000

C14H21NO3 (±0.012 eV)

isomer	relative enthalpy (eV)
CC(C)(C)c1cccn1CC(=O)[C@]1(CO)C[C@@H]1O	0.004
CC(C)(C)c1cccn1CC(=O)[C@]1(CO)C[C@H]1O	0.000

C8H16N2O3 (±0.02 eV)

isomer	relative enthalpy (eV)
COC(=O)CNC(=O)[C@H](N)C(C)C	0.729
CC(=O)NCOC(=O)[C@H](N)C(C)C	0.546
CC(C)(C)[C@H](N)C(=O)OCC(N)=O	0.529
CC(C)(C)CNC(=O)[C@H](N)C(=O)O	0.000

C6H9NO2 (±0.008 eV)

isomer	relative enthalpy (eV)
C=C[C@H]1C[C@H](C(=O)O)N1	0.024
C=C[C@H]1C[C@@H](C(=O)O)N1	0.000

C10H17F3N2O (±0.011 eV)

isomer	relative enthalpy (eV)
CC(C)[C@H]1[C@H](C(F)(F)F)[C@H](/C=N\O)CN1C	0.102
CC(C)[C@H]1[C@H](C(F)(F)F)[C@H](/C=N/O)CN1C	0.089
CC(C)[C@H]1[C@H](C(F)(F)F)[C@@H](/C=N/O)CN1C	0.025
CC(C)[C@H]1[C@H](C(F)(F)F)[C@@H](/C=N\O)CN1C	0.000

C12H14O (±0.01 eV)

isomer	relative enthalpy (eV)
C=COC/C=C\c1ccc(C)cc1	0.067
C=COC/C=C/c1ccc(C)cc1	0.000